A molecule relaxed and distorted, calculated positions (Å). Atoms in the order of the SMILES, hydrogens last

## C=C[C@@H](O/C=C\C(F)F)B(O)O

418 meV higher:
atom x y z
C1 -0.079 2.017 2.200
C2 0.457 1.382 1.149
C3 0.552 -0.049 0.948
O4 -0.077 -0.455 -0.307
C5 -1.409 -0.324 -0.362
C6 -2.105 -0.387 -1.474
C7 -1.432 -0.612 -2.763
F8 -1.952 0.275 -3.748
F9 -1.710 -1.881 -3.250
B10 2.008 -0.668 0.950
O11 2.476 -1.460 -0.070
O12 2.823 -0.373 1.987
H13 -0.086 3.076 2.303
H14 -0.484 1.419 3.007
H15 0.911 1.976 0.317
H16 -0.047 -0.550 1.785
H17 -1.890 -0.130 0.611
H18 -3.132 -0.340 -1.483
H19 -0.348 -0.447 -2.769
H20 1.752 -1.599 -0.718
H21 3.759 -0.786 1.852

Relaxed:
atom x y z
C1 -0.058 2.005 2.181
C2 0.471 1.401 1.117
C3 0.541 -0.085 0.960
O4 -0.069 -0.496 -0.288
C5 -1.413 -0.331 -0.350
C6 -2.091 -0.407 -1.495
C7 -1.432 -0.612 -2.806
F8 -1.950 0.252 -3.724
F9 -1.679 -1.867 -3.285
B10 2.024 -0.666 0.936
O11 2.445 -1.465 -0.074
O12 2.845 -0.356 1.967
H13 -0.060 3.080 2.274
H14 -0.486 1.432 2.993
H15 0.894 1.988 0.311
H16 -0.006 -0.556 1.786
H17 -1.909 -0.155 0.597
H18 -3.166 -0.323 -1.483
H19 -0.356 -0.471 -2.778
H20 1.744 -1.599 -0.717
H21 3.708 -0.768 1.879